**Bonds broken and formed (computed, gas phase, 298.15 K, bond dissociation enthalpies in kcal/mol, ±0.5 kcal/mol)**

O=C(O)CNC1CO1 + chlorine, ClCl -> O=C(O)C(Cl)NC1CO1 + hydrogen chloride, Cl
Broken: C-H in O=C(O)CNC1CO1 81.2, Cl-Cl in chlorine, ClCl 57.8
Formed: C-Cl in O=C(O)C(Cl)NC1CO1 64.8, H-Cl in hydrogen chloride, Cl 103.0
ΔH = 139.0 - 167.8 = -28.8 kcal/mol

O=C(O)CNCC(=O)O + hydrogen sulfide, S -> O=C(O)CNS + acetic acid, CC(=O)O
Broken: N-C in O=C(O)CNCC(=O)O 77.8, S-H in hydrogen sulfide, S 90.9
Formed: N-S in O=C(O)CNS 64.9, C-H in acetic acid, CC(=O)O 98.6
ΔH = 168.7 - 163.5 = 5.2 kcal/mol